## Conformers (calculated, gas phase, atoms numbered as in the SMILES, hydrogens last, machine-learned potential, ±0.4 kJ/mol)

### O=Cc1cccc(/C=C/C2CCC2)c1

| conformer | shape | relative energy (kJ/mol) |
| --- | --- | --- |
| 1 | O1-C2-C3-C4 -180°; C6-C7-C8-C9 -165°; C8-C9-C10-C11 128° | 0.0 |
| 2 | O1-C2-C3-C4 -179°; C6-C7-C8-C9 10°; C8-C9-C10-C11 130° | 0.1 |
| 3 | O1-C2-C3-C4 0°; C6-C7-C8-C9 -8°; C8-C9-C10-C11 -128° | 0.5 |
| 4 | O1-C2-C3-C4 -179°; C6-C7-C8-C9 -172°; C8-C9-C10-C11 -118° | 1.8 |
| 5 | O1-C2-C3-C4 -1°; C6-C7-C8-C9 16°; C8-C9-C10-C11 -116° | 2.5 |

### O=Cc1cccc(/C=C\C2CCC2)c1

| conformer | shape | relative energy (kJ/mol) |
| --- | --- | --- |
| 1 | O1-C2-C3-C4 1°; C6-C7-C8-C9 -143°; C8-C9-C10-C11 145° | 0.0 |
| 2 | O1-C2-C3-C4 0°; C6-C7-C8-C9 40°; C8-C9-C10-C11 144° | 0.6 |
| 3 | O1-C2-C3-C4 -180°; C6-C7-C8-C9 -36°; C8-C9-C10-C11 -42° | 5.5 |
| 4 | O1-C2-C3-C4 -179°; C6-C7-C8-C9 163°; C8-C9-C10-C11 -159° | 7.3 |
| 5 | O1-C2-C3-C4 -1°; C6-C7-C8-C9 -24°; C8-C9-C10-C11 -156° | 9.2 |

### O=Cc1cccc(/C=C/[C@H]2CO2)c1

| conformer | shape | relative energy (kJ/mol) |
| --- | --- | --- |
| 1 | O1-C2-C3-C4 180°; C6-C7-C8-C9 8°; C8-C9-C10-C11 153° | 0.0 |
| 2 | O1-C2-C3-C4 -180°; C6-C7-C8-C9 -13°; C8-C9-C10-C11 -69° | 2.8 |
| 3 | O1-C2-C3-C4 -180°; C6-C7-C8-C9 10°; C8-C9-C10-C11 -68° | 2.9 |
| 4 | O1-C2-C3-C4 -180°; C6-C7-C8-C9 13°; C8-C9-C10-C11 38° | 9.5 |
| 5 | O1-C2-C3-C4 1°; C6-C7-C8-C9 -166°; C8-C9-C10-C11 39° | 10.1 |

### O=Cc1cccc(/C=C\c2ccc(F)cc2)c1

| conformer | shape | relative energy (kJ/mol) |
| --- | --- | --- |
| 1 | O1-C2-C3-C4 2°; C6-C7-C8-C9 -143°; C8-C9-C10-C11 -140° | 0.0 |
| 2 | O1-C2-C3-C4 -179°; C6-C7-C8-C9 -41°; C8-C9-C10-C11 -40° | 0.4 |
| 3 | O1-C2-C3-C4 -1°; C6-C7-C8-C9 41°; C8-C9-C10-C11 -143° | 0.9 |
| 4 | O1-C2-C3-C4 178°; C6-C7-C8-C9 142°; C8-C9-C10-C11 -40° | 1.8 |

### O=Cc1cccc(/C=C/c2cccs2)c1

| conformer | shape | relative energy (kJ/mol) |
| --- | --- | --- |
| 1 | O1-C2-C3-C4 180°; C6-C7-C8-C9 180°; C8-C9-C10-C11 -180° | 0.0 |
| 2 | O1-C2-C3-C4 180°; C6-C7-C8-C9 0°; C8-C9-C10-C11 -180° | 0.6 |
| 3 | O1-C2-C3-C4 0°; C6-C7-C8-C9 -1°; C8-C9-C10-C11 1° | 5.9 |

### O=[N+]([O-])/C=C\c1cccc(B(O)O)c1

| conformer | shape | relative energy (kJ/mol) |
| --- | --- | --- |
| 1 | O1-N2-C4-C5 35°; C4-C5-C6-C7 -154°; C9-C10-B11-O12 161°; C10-B11-O12-H20 -6°; C10-B11-O13-H21 178° | 0.0 |
| 2 | O1-N2-C4-C5 149°; C4-C5-C6-C7 -33°; C9-C10-B11-O12 5°; C10-B11-O12-H20 1°; C10-B11-O13-H21 -180° | 1.5 |
| 3 | O1-N2-C4-C5 -29°; C4-C5-C6-C7 -32°; C9-C10-B11-O12 -1°; C10-B11-O12-H20 180°; C10-B11-O13-H21 -1° | 3.4 |